# Calculated enthalpies of homolysis (isolated molecules, 298.15 K, some bonds left out, from a machine-learned potential, ±2 kJ/mol)

## CS(=O)CC=S

bond: radicals formed; enthalpy of homolysis (kJ/mol)
C-S: [CH3] (methyl radical) + O=[S]CC=S; 231
C-S: C[S]=O + [CH2]C=S; 141
C-C: [CH2]S(C)=O + [CH]=S; 353
C-H: [CH2]S(=O)CC=S + [H] (hydrogen atom); 425
C-H: CS(=O)[CH]C=S + [H] (hydrogen atom); 339
C-H: CS(=O)C[C]=S + [H] (hydrogen atom); 381

## CC(C)(C)c1ccc2nc(C(C)(C)C)[nH]c2c1

C-C: [CH3] (methyl radical) + C[C](C)c1ccc2nc(C(C)(C)C)[nH]c2c1; 318
C-C: C[C](C)C (tert-butyl radical) + CC(C)(C)c1nc2cc[c]cc2[nH]1; 412
C-C: CC(C)(C)c1ccc2n[c][nH]c2c1 + C[C](C)C (tert-butyl radical); 444
C-C: C[C](C)c1nc2ccc(C(C)(C)C)cc2[nH]1 + [CH3] (methyl radical); 315
C-H: [CH2]C(C)(C)c1ccc2nc(C(C)(C)C)[nH]c2c1 + [H] (hydrogen atom); 427
C-H: CC(C)(C)c1[c]cc2nc(C(C)(C)C)[nH]c2c1 + [H] (hydrogen atom); 467
C-H: CC(C)(C)c1c[c]c2nc(C(C)(C)C)[nH]c2c1 + [H] (hydrogen atom); 477
C-H: [CH2]C(C)(C)c1nc2ccc(C(C)(C)C)cc2[nH]1 + [H] (hydrogen atom); 426
N-H: CC(C)(C)C1=Nc2ccc(C(C)(C)C)cc2[N]1 + [H] (hydrogen atom); 404
C-H: CC(C)(C)c1[c]c2[nH]c(C(C)(C)C)nc2cc1 + [H] (hydrogen atom); 468

## CC(=O)OC(C)OS(C)(=O)=O

C-C: [CH3] (methyl radical) + CC(O[C]=O)OS(C)(=O)=O; 403
C-O: C[C]=O (acetyl radical) + CC([O])OS(C)(=O)=O; 408
C-O: CC([O])=O + C[CH]OS(C)(=O)=O; 388
C-C: CC(=O)O[CH]OS(C)(=O)=O + [CH3] (methyl radical); 406
C-O: C[CH]OC(C)=O + CS([O])(=O)=O; 384
O-S: CC(=O)OC(C)[O] + C[S](=O)=O; 337
C-S: CC(=O)OC(C)O[S](=O)=O + [CH3] (methyl radical); 330
C-H: [CH2]C(=O)OC(C)OS(C)(=O)=O + [H] (hydrogen atom); 413
C-H: C[C](OC(C)=O)OS(C)(=O)=O + [H] (hydrogen atom); 422
C-H: [CH2]C(OC(C)=O)OS(C)(=O)=O + [H] (hydrogen atom); 437
C-H: [CH2]S(=O)(=O)OC(C)OC(C)=O + [H] (hydrogen atom); 439

## CSc1nnno1

C-S: [CH3] (methyl radical) + [S]c1nnno1; 327
C-H: [CH2]Sc1nnno1 + [H] (hydrogen atom); 408

## CC(=O)c1ccc(C)[nH]1

C-C: [CH3] (methyl radical) + Cc1ccc([C]=O)[nH]1; 364
C-C: C[C]=O (acetyl radical) + Cc1cc[c][nH]1; 466
C-C: CC(=O)c1cc[c][nH]1 + [CH3] (methyl radical); 466
C-H: [CH2]C(=O)c1ccc(C)[nH]1 + [H] (hydrogen atom); 403
C-H: CC(=O)c1[c]cc(C)[nH]1 + [H] (hydrogen atom); 498
C-H: CC(=O)c1c[c]c(C)[nH]1 + [H] (hydrogen atom); 499
C-H: [CH2]c1ccc(C(C)=O)[nH]1 + [H] (hydrogen atom); 364

## CN(C)CP(C)(C)=O

C-N: [CH3] (methyl radical) + C[N]CP(C)(C)=O; 321
C-N: C[N]C + [CH2]P(C)(C)=O; 326
C-P: [CH2]N(C)C + C[P](C)=O; 314
C-P: CN(C)C[P](C)=O + [CH3] (methyl radical); 360
C-H: [CH2]N(C)CP(C)(C)=O + [H] (hydrogen atom); 388
C-H: CN(C)[CH]P(C)(C)=O + [H] (hydrogen atom); 366
C-H: [CH2]P(C)(=O)CN(C)C + [H] (hydrogen atom); 430

## FC(F)COCOCC1CCC1

C-F: [F] (fluorine atom) + F[CH]COCOCC1CCC1; 505
C-C: F[CH]F + [CH2]OCOCC1CCC1; 383
C-O: [CH2]C(F)F + [O]COCC1CCC1; 358
C-O: [O]CC(F)F + [CH2]OCC1CCC1; 377
C-O: [CH2]OCC(F)F + [O]CC1CCC1; 375
C-O: [O]COCC(F)F + [CH2]C1CCC1; 355
C-C: [CH2]OCOCC(F)F + [CH]1CCC1; 372
C-H: F[C](F)COCOCC1CCC1 + [H] (hydrogen atom); 429
C-H: FC(F)[CH]OCOCC1CCC1 + [H] (hydrogen atom); 403
C-H: FC(F)CO[CH]OCC1CCC1 + [H] (hydrogen atom); 411
C-H: FC(F)COCO[CH]C1CCC1 + [H] (hydrogen atom); 398
C-H: FC(F)COCOC[C]1CCC1 + [H] (hydrogen atom); 415
C-H: FC(F)COCOCC1[CH]CC1 + [H] (hydrogen atom); 419
C-H: FC(F)COCOCC1C[CH]C1 + [H] (hydrogen atom); 418

## COC(=O)C(CO)OP(=O)(O)O

C-O: [CH3] (methyl radical) + [O]C(=O)C(CO)OP(=O)(O)O; 394
C-O: C[O] (methoxy radical) + O=[C]C(CO)OP(=O)(O)O; 440
C-C: CO[C]=O + O=P(O)(O)O[CH]CO; 396
C-C: COC(=O)[CH]OP(=O)(O)O + [CH2]O; 353
C-O: [CH2]C(OP(=O)(O)O)C(=O)OC + [OH] (hydroxyl radical); 417
C-O: COC(=O)[CH]CO + [O]P(=O)(O)O; 389
O-P: COC(=O)C([O])CO + O=[P](O)O; 504
O-P: COC(=O)C(CO)O[P](=O)O + [OH] (hydroxyl radical); 533
C-H: [CH2]OC(=O)C(CO)OP(=O)(O)O + [H] (hydrogen atom); 422
C-H: COC(=O)[C](CO)OP(=O)(O)O + [H] (hydrogen atom); 390
C-H: COC(=O)C([CH]O)OP(=O)(O)O + [H] (hydrogen atom); 395
O-H: COC(=O)C(C[O])OP(=O)(O)O + [H] (hydrogen atom); 468
O-H: COC(=O)C(CO)OP([O])(=O)O + [H] (hydrogen atom); 493